Binding of pairs of molecules, computed (isolated molecules, best geometry found, against the relaxed molecules far apart, ±0.1 kcal/mol):

| pair | interaction energy (kcal/mol) | closest contact |
| --- | --- | --- |
| hydrogen ([H][H]) with carbon disulfide (S=C=S) | -0.5 | H···C 3.10 Å |
| chloroform (ClC(Cl)Cl) with [SiH4] | -1.8 | H···H 2.31 Å |
| C=CCCN=C with methyl formate (COC=O) | -4.1 | H···O 2.43 Å |
| O=CC[SiH3] with chloromethane (CCl) | -4.7 | O···H 2.38 Å |
| COCN=C=N with hydrogen sulfide (S) | -4.7 | O···H 2.20 Å |
| CC[N+](=O)[O-] with benzene (c1ccccc1) | -5.5 | H···C 2.78 Å |
| N#C[C@@H](O)C[SiH3] with fluorobenzene (Fc1ccccc1) | -6.6 | H···C 2.46 Å |
| CC#CCS with acetamide (CC(N)=O) | -7.3 | H···O 2.31 Å |
| ethanol (CCO) with pyridine (c1ccncc1) | -7.3 | H···N 1.93 Å |
| tetrahydrofuran (C1CCOC1) with indole (c1ccc2[nH]ccc2c1) | -8.4 | O···H 1.90 Å |
| CS/C=[N+](/C)[O-] with hydrogen cyanide (C#N) | -8.9 | O···H 1.94 Å |
| [SiH3]c1ccc[nH]1 with c1cnc[nH]1 | -10.2 | H···N 1.97 Å |